## Calculated geometry and vibrations (gas phase, Å, at the energy minimum)

### CNC(F)(F)[C@H]1CN(C(=O)O)C[C@H](F)[C@@]1(O)OC(N)=O, C9H14F3N3O5

Vibrational wavenumbers, cm⁻¹: 50, 60, 68, 77, 94, 106, 125, 139, 152, 188, 192, 201, 242, 255, 297, 304, 317, 323, 334, 342, 354, 422, 430, 434, 472, 497, 521, 529, 536, 556, 586, 626, 634, 641, 668, 728, 749, 773, 782, 792, 815, 841, 869, 935, 969, 1003, 1016, 1026, 1072, 1085, 1107, 1119, 1128, 1131, 1147, 1164, 1171, 1190, 1212, 1246, 1260, 1278, 1312, 1324, 1335, 1355, 1377, 1387, 1404, 1411, 1425, 1465, 1482, 1499, 1500, 1508, 1523, 1534, 1579, 1625, 1768, 1785, 3037, 3076, 3084, 3095, 3124, 3142, 3159, 3170, 3180, 3489, 3624, 3669, 3759, 3814
Zero-point energy: 165.0 kcal/mol
Entropy at 298.15 K (vibrations below 60 cm^-1 counted as 60): 583.6 J/(mol K)
Rotational constants (GHz): 0.493, 0.328, 0.237

34
CNC(F)(F)[C@H]1CN(C(=O)O)C[C@H](F)[C@@]1(O)OC(N)=O
H 1.295 -4.232 -0.648
F 3.230 0.756 0.656
H -1.323 -1.537 1.447
C 0.879 1.030 0.741
H -1.227 0.971 1.100
C -0.492 0.310 0.640
H -0.230 -0.665 2.520
O 1.085 1.459 2.042
H -1.835 -1.708 -0.487
H 0.448 2.176 2.186
F -1.388 1.270 -1.315
O -0.480 3.349 1.016
H 0.745 3.777 -1.841
H -3.550 -1.643 -2.054
H -0.306 4.848 -0.982
C 2.047 0.105 0.389
O 0.981 2.109 -0.200
O -0.641 -3.289 -0.004
H -3.185 0.040 -2.423
C 0.465 -2.874 0.292
C -1.021 0.073 -0.777
N 0.335 4.078 -0.978
H 2.014 -0.117 -0.673
H -2.056 -1.236 -2.915
C 2.008 -1.170 1.216
N -2.120 -0.793 -0.822
C 0.206 3.187 0.026
N 0.706 -1.797 1.069
H 2.790 -1.847 0.893
C -0.405 -0.961 1.487
H 2.164 -0.913 2.264
O 1.595 -3.483 -0.123
F 0.013 -0.359 -1.607
C -2.750 -0.913 -2.137

### CNC(F)(F)[C@H]1CN(C(=O)O)C[C@@H](F)[C@@]1(O)OC(N)=O, C9H14F3N3O5

Vibrational wavenumbers, cm⁻¹: 22, 34, 48, 71, 82, 93, 98, 123, 142, 160, 182, 218, 238, 256, 276, 283, 300, 338, 348, 353, 367, 380, 430, 433, 492, 499, 522, 543, 544, 555, 574, 600, 639, 642, 668, 685, 710, 753, 778, 782, 808, 816, 854, 916, 952, 1016, 1040, 1051, 1072, 1081, 1113, 1122, 1128, 1131, 1146, 1163, 1168, 1206, 1221, 1228, 1267, 1281, 1320, 1328, 1342, 1361, 1372, 1380, 1399, 1407, 1424, 1468, 1474, 1493, 1500, 1506, 1520, 1521, 1561, 1625, 1791, 1797, 3036, 3062, 3073, 3080, 3088, 3118, 3152, 3178, 3183, 3560, 3582, 3618, 3752, 3813
Zero-point energy: 164.3 kcal/mol
Entropy at 298.15 K (vibrations below 60 cm^-1 counted as 60): 595.1 J/(mol K)
Rotational constants (GHz): 0.406, 0.317, 0.213

34
CNC(F)(F)[C@H]1CN(C(=O)O)C[C@@H](F)[C@@]1(O)OC(N)=O
F 1.497 -0.666 -1.751
H -0.806 0.516 -1.771
C -0.707 -2.751 0.219
H -3.245 1.143 0.930
H 4.791 -0.746 0.169
C -1.840 3.065 -0.122
H -0.071 2.113 -1.558
C -0.510 1.269 -1.042
O -2.889 3.338 0.692
H -2.740 -0.066 -0.261
H -1.108 -3.106 -1.742
H 0.353 -1.767 2.040
O -1.148 3.933 -0.603
H 0.782 1.447 0.661
H 3.866 -1.544 -1.117
H -1.130 0.840 2.168
C 4.026 -0.603 -0.589
O -0.479 -3.188 1.327
C -0.164 -0.450 0.767
H -1.128 -4.485 -0.704
C -2.392 0.714 0.418
O 0.722 -0.923 1.719
N -1.689 1.732 -0.335
C -1.435 0.103 1.424
C 1.786 0.281 -0.777
N -1.164 -3.490 -0.818
F -2.081 -0.925 2.079
H 4.386 0.137 -1.299
F 2.189 1.360 -1.516
O -0.562 -1.467 -0.174
C 0.496 0.670 -0.052
H -2.912 4.299 0.743
N 2.825 -0.099 0.064
H 2.482 -0.683 0.812

### C/C(=C/c1ccc([Si](C)(C)C)cc1OC(F)(F)F)[C@H]1CO1, C15H19F3O2Si

Vibrational wavenumbers, cm⁻¹: 5, 25, 33, 43, 51, 63, 84, 90, 106, 125, 155, 161, 170, 171, 179, 187, 192, 202, 247, 250, 264, 271, 291, 298, 344, 357, 415, 436, 469, 506, 517, 561, 591, 600, 628, 637, 650, 677, 686, 703, 705, 712, 729, 767, 770, 777, 826, 837, 853, 860, 863, 867, 872, 895, 916, 924, 972, 983, 989, 1050, 1069, 1102, 1122, 1151, 1155, 1176, 1206, 1219, 1228, 1253, 1263, 1287, 1289, 1292, 1296, 1298, 1298, 1310, 1360, 1411, 1422, 1443, 1457, 1459, 1461, 1470, 1471, 1477, 1481, 1496, 1529, 1534, 1585, 1649, 1706, 3026, 3028, 3028, 3043, 3108, 3109, 3110, 3111, 3113, 3113, 3114, 3116, 3137, 3149, 3151, 3170, 3180, 3187, 3207
Zero-point energy: 194.8 kcal/mol
Entropy at 298.15 K (vibrations below 60 cm^-1 counted as 60): 673.2 J/(mol K)
Rotational constants (GHz): 0.449, 0.164, 0.144

40
C/C(=C/c1ccc([Si](C)(C)C)cc1OC(F)(F)F)[C@H]1CO1
H -2.435 -2.855 -1.967
C -1.805 1.133 0.183
O 4.058 0.576 2.658
C -0.634 1.872 0.288
H 1.778 3.098 -0.335
C -0.540 -0.786 -0.462
C 4.101 2.792 0.895
H -4.266 -3.096 1.080
H -3.292 -1.537 -2.763
F 1.405 -1.512 -2.657
H -2.504 -3.072 1.155
F 3.429 -1.209 -1.992
C 4.293 -0.253 1.520
C -3.394 -2.442 1.139
H 3.911 3.659 0.266
C 0.619 1.303 0.034
C 3.087 0.573 1.600
H 5.112 0.061 0.885
H 4.209 -1.317 1.696
C -1.787 -0.218 -0.185
H -4.804 0.604 -1.062
C 0.620 -0.033 -0.366
F 2.195 0.474 -2.531
C -4.832 -0.125 -0.252
H -2.747 1.621 0.394
H -4.894 0.418 0.692
H -5.751 -0.705 -0.357
H 2.164 0.070 1.860
H -4.195 -2.845 -1.994
Si -3.348 -1.255 -0.301
H -3.438 -1.905 2.087
C 2.203 -0.718 -1.939
C 2.948 1.836 0.836
C 1.831 2.132 0.156
H -0.677 2.913 0.582
O 1.844 -0.661 -0.644
H -0.448 -1.820 -0.767
H 4.275 3.119 1.919
C -3.313 -2.210 -1.905
H 5.022 2.317 0.555

### C=CC(C=C)O/C=C/c1cccs1, C11H12OS

Vibrational wavenumbers, cm⁻¹: 21, 43, 81, 84, 105, 111, 150, 209, 261, 289, 320, 344, 379, 419, 511, 524, 584, 609, 635, 660, 697, 700, 738, 784, 804, 843, 872, 898, 909, 943, 948, 950, 981, 1001, 1012, 1021, 1062, 1099, 1114, 1183, 1197, 1247, 1258, 1304, 1311, 1314, 1326, 1357, 1367, 1396, 1448, 1464, 1483, 1565, 1687, 1696, 1697, 3019, 3146, 3154, 3165, 3174, 3187, 3195, 3207, 3224, 3241, 3252, 3256
Zero-point energy: 124.7 kcal/mol
Entropy at 298.15 K (vibrations below 60 cm^-1 counted as 60): 482.6 J/(mol K)
Rotational constants (GHz): 1.700, 0.296, 0.285

25
C=CC(C=C)O/C=C/c1cccs1
H -2.707 5.093 -0.572
H 2.471 -0.839 2.698
O 1.379 -0.462 -1.031
C -2.995 3.366 0.760
C 1.068 -3.853 -1.581
C -2.362 2.103 0.919
C -2.433 4.108 -0.235
C 2.179 -0.746 1.662
H 1.594 -4.645 -2.093
C 0.562 0.605 -0.864
S -1.133 3.275 -0.986
C -0.485 0.719 -0.036
C 1.028 -1.676 -0.371
H 0.865 1.411 -1.519
H -0.742 -0.079 0.647
H 2.488 0.141 1.127
H 1.150 -2.575 1.621
C -1.324 1.902 0.044
C 1.707 -2.780 -1.124
H 2.776 -2.665 -1.253
C 1.453 -1.691 1.073
H -0.001 -3.966 -1.454
H -3.828 3.705 1.357
H -2.653 1.365 1.652
H -0.056 -1.816 -0.438